Calculated bond lengths and angles (gas phase, atoms numbered as in the SMILES, hydrogens last):

C[Si](C)(CC(F)(F)F)c1ccnc(OC(F)(F)F)c1:

bond	length (Å)
C1-Si2	1.858
Si2-C3	1.859
Si2-C4	1.893
C4-C5	1.497
C5-F6	1.340
C5-F7	1.344
C5-F8	1.343
Si2-C9	1.879
C9:C10	1.405
C10:C11	1.382
C11:N12	1.343
N12:C13	1.309
C13-O14	1.379
O14-C15	1.360
C15-F16	1.324
C15-F17	1.324
C15-F18	1.324
C13:C19	1.395
C19:C9	1.388
C1-H20	1.090
C1-H21	1.090
C1-H22	1.091
C3-H23	1.090
C3-H24	1.090
C3-H25	1.091
C4-H26	1.091
C4-H27	1.091
C10-H28	1.082
C11-H29	1.081
C19-H30	1.081

angle	value (degrees)
C1-Si2-C3	111.8
C1-Si2-C4	110.9
C1-Si2-C9	109.6
C3-Si2-C4	110.8
C3-Si2-C9	109.3
C4-Si2-C9	104.1
Si2-C4-C5	116.5
C4-C5-F6	112.5
C4-C5-F7	111.9
C4-C5-F8	112.0
F6-C5-F7	106.6
F6-C5-F8	106.6
F7-C5-F8	106.8
Si2-C9-C10	121.4

O=C(c1ccccc1CCO)[C@H]1CC[C@H]2CNCN[C@H]2CC1:

bond	length (Å)
O1=C2	1.214
C2-C3	1.506
C3:C4	1.396
C4:C5	1.390
C5:C6	1.387
C6:C7	1.391
C7:C8	1.395
C8-C9	1.508
C9-C10	1.524
C10-O11	1.419
C2-C12	1.524
C12-C13	1.544
C13-C14	1.531
C14-C15	1.530
C15-C16	1.534
C16-N17	1.459
N17-C18	1.444
C18-N19	1.460
N19-C20	1.462
C20-C21	1.529
C21-C22	1.530
C8:C3	1.409
C22-C12	1.525
C20-C15	1.534
C4-H23	1.081
C5-H24	1.080
C6-H25	1.081
C7-H26	1.082
C9-H27	1.090
C9-H28	1.087
C10-H29	1.094
C10-H30	1.088
O11-H31	0.961
C12-H32	1.092
C13-H33	1.092
C13-H34	1.092
C14-H35	1.093
C14-H36	1.093
C15-H37	1.096
C16-H38	1.094
C16-H39	1.090
N17-H40	1.013
C18-H41	1.088
C18-H42	1.100
N19-H43	1.014
C20-H44	1.104
C21-H45	1.094
C21-H46	1.094
C22-H47	1.088
C22-H48	1.091

angle	value (degrees)
O1-C2-C3	120.7
O1-C2-C12	121.9
C3-C2-C12	117.4
C2-C3-C4	118.9
C2-C3-C8	121.6
C4-C3-C8	119.5
C3-C4-C5	121.4
C4-C5-C6	119.3
C5-C6-C7	119.7
C6-C7-C8	121.9
C7-C8-C9	118.6
C7-C8-C3	118.2
C9-C8-C3	123.1
C8-C9-C10	111.8